Calculated positions (Å), a molecule relaxed and distorted. Atoms in the order of the SMILES, hydrogens last

COCC/C(CN)=N\O

0.352 eV higher:
Positions:
C1 2.231 0.950 1.700
O2 0.997 0.352 1.330
C3 1.271 -0.789 0.533
C4 -0.073 -1.338 0.110
C5 -0.871 -0.385 -0.660
C6 -1.976 0.396 0.047
N7 -2.737 1.370 -0.688
N8 -0.721 -0.103 -1.952
O9 0.288 -0.904 -2.446
H10 2.793 1.333 0.845
H11 2.867 0.304 2.278
H12 1.937 1.782 2.397
H13 1.839 -0.491 -0.432
H14 1.857 -1.538 1.070
H15 -0.625 -1.629 1.014
H16 0.099 -2.234 -0.495
H17 -1.519 0.886 0.927
H18 -2.678 -0.336 0.458
H19 -2.103 2.070 -1.091
H20 -3.104 0.900 -1.526
H21 0.277 -0.628 -3.399

Relaxed:
Positions:
C1 2.225 0.977 1.714
O2 1.022 0.344 1.343
C3 1.259 -0.771 0.509
C4 -0.082 -1.357 0.109
C5 -0.902 -0.374 -0.673
C6 -1.984 0.386 0.051
N7 -2.735 1.364 -0.710
N8 -0.738 -0.126 -1.915
O9 0.311 -0.901 -2.461
H10 2.767 1.338 0.836
H11 2.874 0.292 2.270
H12 1.968 1.818 2.349
H13 1.817 -0.464 -0.381
H14 1.853 -1.520 1.046
H15 -0.625 -1.641 1.011
H16 0.091 -2.249 -0.492
H17 -1.513 0.875 0.906
H18 -2.679 -0.347 0.470
H19 -2.100 2.066 -1.066
H20 -3.125 0.920 -1.532
H21 0.295 -0.631 -3.381